One bond to hydrogen stretched or pressed, computed positions (nm) and forces (kJ/mol/nm, ±9). Atoms in the order of the SMILES, hydrogens last

| molecule | bond | relaxed length (nm) | length (nm) | force on H, away from its neighbour (kJ/mol/nm) | energy above the relaxed shape (kJ/mol) |
| --- | --- | --- | --- | --- | --- |
| C=C[C@H](CC=O)CCC#N | C7–H18 | 0.1088 | 0.1306 | -3852 | 51.2 |
| CC(=O)N/C(C)=C/[SiH3] | N4–H12 | 0.1005 | 0.1207 | -4832 | 60.1 |
| COc1ccc(/C=C(/C)C(=O)O)cc1 | C4–H18 | 0.1081 | 0.1296 | -4072 | 53.6 |
| CO[C@](O)(COc1ccccc1)B(O)O | C12–H26 | 0.1081 | 0.1405 | -4647 | 101.4 |
| O=C(O)C/C(O)=C/c1ccc([N+](=O)[O-])cc1 | O3–H17 | 0.0967 | 0.0850 | 8417 | 42.6 |
| CP(C)CC(=N)OCCC#N | C1–H14 | 0.1090 | 0.0959 | 6150 | 35.2 |

## C=C[C@H](CC=O)CCC#N

Positions:
C1 0.0105 0.1679 0.1793
C2 0.0181 0.1287 0.0521
C3 0.0419 -0.0138 0.0108
C4 0.1712 -0.0290 -0.0694
C5 0.1793 0.0438 -0.2007
O6 0.0920 0.1119 -0.2488
C7 -0.0781 -0.0712 -0.0652
C8 -0.2049 -0.0763 0.0203
C9 -0.1864 -0.1589 0.1398
N10 -0.1676 -0.2244 0.2332
H11 0.0215 0.0972 0.2606
H12 -0.0070 0.2713 0.2053
H13 0.0058 0.2009 -0.0277
H14 0.0547 -0.0727 0.1021
H15 0.1904 -0.1347 -0.0912
H16 0.2568 0.0044 -0.0100
H17 0.2751 0.0307 -0.2542
H18 -0.1026 0.0016 -0.1708
H19 -0.0540 -0.1721 -0.0994
H20 -0.2881 -0.1170 -0.0369
H21 -0.2327 0.0238 0.0529

Forces:
C1 1 -29 -27
C2 18 -7 52
C3 -68 155 -206
C4 1 0 4
C5 1 -10 16
O6 42 63 -44
C7 -636 1828 -2631
C8 -37 96 -122
C9 22 -1 -31
N10 6 -10 23
H11 0 -3 5
H12 -5 23 7
H13 -3 -5 -20
H14 -29 -34 3
H15 4 -4 -1
H16 0 -6 3
H17 8 -6 -5
H18 710 -2161 3109
H19 -40 107 -136
H20 7 2 3
H21 -1 2 1

## CC(=O)N/C(C)=C/[SiH3]

Positions:
C1 0.1831 0.2669 -0.0815
C2 0.1533 0.1245 -0.0407
O3 0.2402 0.0413 -0.0253
N4 0.0190 0.0989 -0.0249
C5 -0.0446 -0.0218 0.0092
C6 -0.1935 -0.0043 0.0139
C7 0.0191 -0.1374 0.0343
Si8 -0.0668 -0.2946 0.0803
H9 0.1245 0.3386 -0.0241
H10 0.2889 0.2856 -0.0665
H11 0.1596 0.2801 -0.1871
H12 -0.0544 0.1929 -0.0434
H13 -0.2437 -0.0969 0.0406
H14 -0.2314 0.0277 -0.0833
H15 -0.2211 0.0714 0.0874
H16 0.1269 -0.1369 0.0273
H17 0.0345 -0.4002 0.0996
H18 -0.1615 -0.3392 -0.0243
H19 -0.1445 -0.2808 0.2054

Forces:
C1 61 18 12
C2 -129 252 -45
O3 -34 -58 14
N4 -2701 3421 -661
C5 -177 221 -50
C6 -5 -68 20
C7 39 -32 2
Si8 11 2 2
H9 17 -15 -10
H10 -18 3 -4
H11 -3 1 -8
H12 2937 -3766 734
H13 -10 4 -1
H14 2 3 -16
H15 10 8 12
H16 9 -3 5
H17 -2 6 -3
H18 -1 2 -5
H19 -4 0 2

## COc1ccc(/C=C(/C)C(=O)O)cc1

Positions:
C1 -0.0585 0.4489 -0.0380
O2 0.0078 0.3799 0.0661
C3 0.0024 0.2442 0.0631
C4 0.0688 0.1785 0.1670
C5 0.0682 0.0405 0.1728
C6 0.0038 -0.0361 0.0748
C7 0.0048 -0.1826 0.0853
C8 0.0128 -0.2733 -0.0132
C9 -0.0019 -0.4206 0.0114
C10 0.0323 -0.2383 -0.1566
O11 -0.0280 -0.2906 -0.2471
O12 0.1292 -0.1473 -0.1776
C13 -0.0638 0.0311 -0.0266
C14 -0.0649 0.1701 -0.0336
H15 -0.1655 0.4276 -0.0376
H16 -0.0166 0.4229 -0.1354
H17 -0.0426 0.5545 -0.0187
H18 0.1295 0.2495 0.2569
H19 0.1196 -0.0096 0.2537
H20 -0.0052 -0.2218 0.1861
H21 -0.0155 -0.4405 0.1173
H22 -0.0876 -0.4594 -0.0435
H23 0.0859 -0.4751 -0.0238
H24 0.1329 -0.1342 -0.2733
H25 -0.1187 -0.0252 -0.1009
H26 -0.1190 0.2186 -0.1134

Forces:
C1 10 25 20
O2 -20 7 -38
C3 109 228 169
C4 1719 1927 2536
C5 116 54 182
C6 -31 18 -41
C7 13 36 27
C8 9 -13 -1
C9 16 -7 -31
C10 -3 -14 -13
O11 -2 7 2
O12 13 10 -43
C13 -18 -19 -19
C14 33 -40 41
H15 -10 -1 -4
H16 -3 0 -8
H17 0 -27 -6
H18 -1920 -2196 -2842
H19 -5 -2 -3
H20 -3 -1 0
H21 0 1 15
H22 -8 -1 -2
H23 -12 9 11
H24 -7 -5 44
H25 1 -5 0
H26 1 8 3

## CO[C@](O)(COc1ccccc1)B(O)O

Positions:
C1 0.2533 0.1741 -0.0399
O2 0.2126 0.1385 0.0914
C3 0.1861 0.0011 0.1120
O4 0.3023 -0.0773 0.0937
C5 0.0891 -0.0556 0.0093
O6 -0.0274 0.0243 0.0129
C7 -0.1307 -0.0119 -0.0683
C8 -0.1277 -0.1209 -0.1547
C9 -0.2397 -0.1484 -0.2334
C10 -0.3529 -0.0690 -0.2264
C11 -0.3547 0.0399 -0.1393
C12 -0.2444 0.0686 -0.0606
B13 0.1240 -0.0058 0.2596
O14 0.0757 0.1051 0.3197
O15 0.1234 -0.1261 0.3226
H16 0.1686 0.1725 -0.1088
H17 0.2921 0.2754 -0.0338
H18 0.3318 0.1075 -0.0756
H19 0.3493 -0.0840 0.1770
H20 0.0668 -0.1589 0.0369
H21 0.1346 -0.0552 -0.0900
H22 -0.0407 -0.1842 -0.1617
H23 -0.2369 -0.2332 -0.3004
H24 -0.4390 -0.0912 -0.2877
H25 -0.4425 0.1026 -0.1327
H26 -0.2438 0.1775 0.0282
H27 0.0877 0.1804 0.2609
H28 0.0834 -0.1209 0.4096

Forces:
C1 -16 -16 -7
O2 4 12 -7
C3 3 0 15
O4 6 -12 -7
C5 -21 -24 -6
O6 2 -28 -20
C7 147 306 323
C8 -147 16 -55
C9 54 -15 2
C10 66 -39 1
C11 -88 288 187
C12 -82 3093 2475
B13 -19 19 27
O14 13 -19 -10
O15 18 0 -38
H16 11 3 6
H17 0 0 6
H18 -2 8 1
H19 -1 6 -5
H20 5 -1 -3
H21 15 -2 -8
H22 22 7 17
H23 -5 -1 -1
H24 -7 18 13
H25 10 -18 -11
H26 23 -3613 -2922
H27 3 8 -2
H28 -14 2 30

## O=C(O)C/C(O)=C/c1ccc([N+](=O)[O-])cc1

Positions:
O1 0.3115 0.2051 0.2459
C2 0.2969 0.0900 0.2805
O3 0.3972 0.0152 0.3269
C4 0.1649 0.0177 0.2789
C5 0.0858 0.0460 0.1539
O6 0.0723 0.1763 0.1205
C7 0.0271 -0.0534 0.0850
C8 -0.0558 -0.0451 -0.0348
C9 -0.0930 0.0751 -0.0971
C10 -0.1715 0.0741 -0.2114
C11 -0.2131 -0.0473 -0.2638
N12 -0.2953 -0.0481 -0.3850
O13 -0.3279 -0.1567 -0.4308
O14 -0.3265 0.0598 -0.4334
C15 -0.1790 -0.1681 -0.2049
C16 -0.1008 -0.1657 -0.0908
H17 0.4669 0.0639 0.3266
H18 0.1802 -0.0889 0.2920
H19 0.1094 0.0554 0.3654
H20 0.1454 0.2256 0.1613
H21 0.0434 -0.1530 0.1237
H22 -0.0602 0.1691 -0.0561
H23 -0.2006 0.1658 -0.2602
H24 -0.2133 -0.2605 -0.2484
H25 -0.0734 -0.2590 -0.0435

Forces:
O1 59 -88 36
C2 -260 -41 -39
O3 -6789 -4580 -24
C4 2 25 -11
C5 -13 -33 -7
O6 9 14 -3
C7 18 29 20
C8 -10 -13 -15
C9 21 36 31
C10 -18 -21 -34
C11 3 15 6
N12 -6 -12 -5
O13 -2 -4 8
O14 2 14 -1
C15 4 28 -15
C16 8 2 25
H17 6998 4680 42
H18 5 12 -2
H19 -6 -9 3
H20 -13 -4 -6
H21 -3 0 1
H22 -8 -23 -5
H23 5 -1 6
H24 -7 -21 -7
H25 2 -7 -4

## CP(C)CC(=N)OCCC#N

Positions:
C1 0.1986 -0.0502 0.0018
P2 0.2011 0.0926 -0.1133
C3 0.1502 0.0064 -0.2672
C4 0.0416 0.1786 -0.0690
C5 -0.0752 0.0881 -0.0480
N6 -0.1573 0.0422 -0.1335
O7 -0.0848 0.0513 0.0818
C8 -0.1861 -0.0441 0.1111
C9 -0.1744 -0.0747 0.2592
C10 -0.0455 -0.1354 0.2922
N11 0.0568 -0.1837 0.3162
H12 0.2037 -0.0162 0.1050
H13 0.1097 -0.1123 -0.0101
H14 0.2762 -0.1037 -0.0158
H15 0.1326 0.0790 -0.3466
H16 0.0609 -0.0548 -0.2533
H17 0.2322 -0.0580 -0.2987
H18 0.0603 0.2358 0.0217
H19 0.0207 0.2485 -0.1498
H20 -0.1365 0.0801 -0.2253
H21 -0.2842 -0.0029 0.0879
H22 -0.1715 -0.1333 0.0503
H23 -0.2539 -0.1431 0.2888
H24 -0.1856 0.0169 0.3171

Forces:
C1 -4760 3269 1093
P2 -75 23 39
C3 -12 0 15
C4 13 -12 -18
C5 17 11 -25
N6 4 8 -4
O7 -12 8 8
C8 0 -17 -12
C9 -18 5 14
C10 35 -12 1
N11 -21 6 -2
H12 -87 55 5
H13 -69 65 22
H14 4979 -3425 -1140
H15 3 5 -10
H16 -1 -5 -1
H17 8 -3 -8
H18 -1 9 8
H19 -11 9 -3
H20 -1 -6 16
H21 10 -1 4
H22 -5 3 0
H23 4 2 -7
H24 -2 4 4